Computed proton affinities (gas phase, 298.15 K, machine-learned potential, ±1.9 kJ/mol)

CNC(=O)C(N)P(C)C:

| ion formed | atom | proton affinity (kJ/mol) |
| --- | --- | --- |
| CNC(=O)C(N)[PH+](C)C | P | 966.9 |
| CNC(=O)C([NH3+])P(C)C | N | 939.0 |
| CNC(=[OH+])C(N)P(C)C | O | 937.5 |

CNC(=O)C(N)Cl:

| ion formed | atom | proton affinity (kJ/mol) |
| --- | --- | --- |
| CNC(=[OH+])C(N)Cl | O | 892.3 |
| CNC(=O)C([NH3+])Cl | N | 882.6 |

NNCc1ccsc1:

| ion formed | atom | proton affinity (kJ/mol) |
| --- | --- | --- |
| N[NH2+]Cc1ccsc1 | N | 921.4 |
| [NH3+]NCc1ccsc1 | N | 905.4 |

O=CC1CCCC1F:

| ion formed | atom | proton affinity (kJ/mol) |
| --- | --- | --- |
| [OH+]=CC1CCCC1F | O | 815.5 |

C=CC(C)(C)COC:

| ion formed | atom | proton affinity (kJ/mol) |
| --- | --- | --- |
| C=CC(C)(C)C[OH+]C | O | 844.5 |

NCC1CCOC1=O:

| ion formed | atom | proton affinity (kJ/mol) |
| --- | --- | --- |
| [NH3+]CC1CCOC1=O | N | 933.0 |